Bond lengths and angles (computed, gas phase, atoms numbered as in the SMILES, hydrogens last)

CO/C(CC(C)C)=N\CBr:

| bond | length (Å) |
| --- | --- |
| C1-O2 | 1.424 |
| O2-C3 | 1.354 |
| C3-C4 | 1.496 |
| C4-C5 | 1.539 |
| C5-C6 | 1.523 |
| C5-C7 | 1.523 |
| C3=N8 | 1.275 |
| N8-C9 | 1.428 |
| C9-Br10 | 1.970 |

| angle | value (degrees) |
| --- | --- |
| C1-O2-C3 | 119.7 |
| O2-C3-C4 | 119.5 |
| O2-C3-N8 | 120.3 |
| C4-C3-N8 | 120.0 |
| C3-C4-C5 | 112.2 |
| C4-C5-C6 | 109.4 |
| C4-C5-C7 | 111.2 |
| C6-C5-C7 | 110.9 |
| C3-N8-C9 | 117.4 |
| N8-C9-Br10 | 111.1 |

CO/C(CC(C)C)=N\CCC(=O)O:

| bond | length (Å) |
| --- | --- |
| C1-O2 | 1.424 |
| O2-C3 | 1.354 |
| C3-C4 | 1.502 |
| C4-C5 | 1.526 |
| C5-C6 | 1.524 |
| C5-C7 | 1.524 |
| C3=N8 | 1.268 |
| N8-C9 | 1.459 |
| C9-C10 | 1.525 |
| C10-C11 | 1.519 |
| C11=O12 | 1.202 |
| C11-O13 | 1.341 |

| angle | value (degrees) |
| --- | --- |
| C1-O2-C3 | 119.8 |
| O2-C3-C4 | 118.9 |
| O2-C3-N8 | 119.2 |
| C4-C3-N8 | 121.9 |
| C3-C4-C5 | 114.8 |
| C4-C5-C6 | 111.1 |
| C4-C5-C7 | 109.5 |
| C6-C5-C7 | 110.3 |
| C3-N8-C9 | 119.0 |
| N8-C9-C10 | 109.8 |
| C9-C10-C11 | 115.3 |
| C10-C11-O12 | 123.0 |
| C10-C11-O13 | 115.6 |
| O12-C11-O13 | 121.4 |

CO/C(CC(C)C)=N\CCO:

| bond | length (Å) |
| --- | --- |
| C1-O2 | 1.422 |
| O2-C3 | 1.363 |
| C3-C4 | 1.504 |
| C4-C5 | 1.525 |
| C5-C6 | 1.524 |
| C5-C7 | 1.523 |
| C3=N8 | 1.265 |
| N8-C9 | 1.457 |
| C9-C10 | 1.515 |
| C10-O11 | 1.414 |

| angle | value (degrees) |
| --- | --- |
| C1-O2-C3 | 119.8 |
| O2-C3-C4 | 118.4 |
| O2-C3-N8 | 119.6 |
| C4-C3-N8 | 122.0 |
| C3-C4-C5 | 114.6 |
| C4-C5-C6 | 109.6 |
| C4-C5-C7 | 111.0 |
| C6-C5-C7 | 110.4 |
| C3-N8-C9 | 118.4 |
| N8-C9-C10 | 107.6 |
| C9-C10-O11 | 110.9 |

CO/C(CC(C)C)=N\CCl:

| bond | length (Å) |
| --- | --- |
| C1-O2 | 1.423 |
| O2-C3 | 1.353 |
| C3-C4 | 1.502 |
| C4-C5 | 1.525 |
| C5-C6 | 1.523 |
| C5-C7 | 1.524 |
| C3=N8 | 1.272 |
| N8-C9 | 1.435 |
| C9-Cl10 | 1.803 |

| angle | value (degrees) |
| --- | --- |
| C1-O2-C3 | 120.2 |
| O2-C3-C4 | 118.6 |
| O2-C3-N8 | 120.1 |
| C4-C3-N8 | 121.3 |
| C3-C4-C5 | 114.8 |
| C4-C5-C6 | 111.2 |
| C4-C5-C7 | 109.4 |
| C6-C5-C7 | 110.6 |
| C3-N8-C9 | 117.2 |
| N8-C9-Cl10 | 111.8 |

CO/C(CC(C)C)=N/C[N+](=O)[O-]:

| bond | length (Å) |
| --- | --- |
| C1-O2 | 1.430 |
| O2-C3 | 1.337 |
| C3-C4 | 1.500 |
| C4-C5 | 1.533 |
| C5-C6 | 1.524 |
| C5-C7 | 1.522 |
| C3=N8 | 1.276 |
| N8-C9 | 1.419 |
| C9-N10 | 1.523 |
| N10=O11 | 1.220 |
| N10-O12 | 1.217 |

| angle | value (degrees) |
| --- | --- |
| C1-O2-C3 | 116.3 |
| O2-C3-C4 | 110.2 |
| O2-C3-N8 | 119.4 |
| C4-C3-N8 | 130.5 |
| C3-C4-C5 | 112.5 |
| C4-C5-C6 | 111.1 |
| C4-C5-C7 | 109.6 |
| C6-C5-C7 | 110.8 |
| C3-N8-C9 | 118.9 |
| N8-C9-N10 | 112.4 |
| C9-N10-O11 | 115.6 |
| C9-N10-O12 | 118.5 |
| O11-N10-O12 | 125.8 |

CO/C(CC(C)C)=N/C[SiH3]:

| bond | length (Å) |
| --- | --- |
| C1-O2 | 1.424 |
| O2-C3 | 1.353 |
| C3-C4 | 1.503 |
| C4-C5 | 1.534 |
| C5-C6 | 1.523 |
| C5-C7 | 1.523 |
| C3=N8 | 1.269 |
| N8-C9 | 1.450 |
| C9-Si10 | 1.881 |

| angle | value (degrees) |
| --- | --- |
| C1-O2-C3 | 115.6 |
| O2-C3-C4 | 110.6 |
| O2-C3-N8 | 120.0 |
| C4-C3-N8 | 129.4 |
| C3-C4-C5 | 113.4 |
| C4-C5-C6 | 111.5 |
| C4-C5-C7 | 109.5 |
| C6-C5-C7 | 111.0 |
| C3-N8-C9 | 120.3 |
| N8-C9-Si10 | 108.6 |